## Computed conformers (isolated molecules, atoms numbered as in the SMILES, hydrogens last, machine-learned potential, ±0.1 kcal/mol)

### CC(=O)N(c1ncccc1F)[C@H](N)[C@H](O)S(C)(=O)=O

conformer	shape	energy above the lowest (kcal/mol)
1	C1-C2-N4-C5 -3°; C2-N4-C5-N6 -120°; C2-N4-C12-N13 61°; N4-C12-N13-H27 56°; N4-C12-C14-O15 83°; hydrogen bond O15-H···O3 1.74 Å	0.00
2	C1-C2-N4-C5 11°; C2-N4-C5-N6 47°; C2-N4-C12-N13 59°; N4-C12-N13-H27 70°; N4-C12-C14-O15 -46°; hydrogen bond N13-H···O3 2.19 Å; hydrogen bond O15-H···O19 2.14 Å	3.37
3	C1-C2-N4-C5 37°; C2-N4-C5-N6 -150°; C2-N4-C12-N13 -125°; N4-C12-N13-H27 54°; N4-C12-C14-O15 82°; hydrogen bond O15-H···N6 1.77 Å	3.79
4	C1-C2-N4-C5 15°; C2-N4-C5-N6 -128°; C2-N4-C12-N13 -139°; N4-C12-N13-H27 -73°; N4-C12-C14-O15 72°; hydrogen bond O15-H···N6 1.80 Å	4.84
5	C1-C2-N4-C5 -18°; C2-N4-C5-N6 -45°; C2-N4-C12-N13 66°; N4-C12-N13-H27 172°; N4-C12-C14-O15 -37°; hydrogen bond N13-H···O18 2.29 Å; hydrogen bond N13-H···O3 2.30 Å	5.06

### CC(=O)N(c1ncccc1F)[C@H](N)[C@@H](O)S(C)(=O)=O

conformer	shape	energy above the lowest (kcal/mol)
1	C1-C2-N4-C5 3°; C2-N4-C5-N6 -125°; C2-N4-C12-N13 52°; N4-C12-N13-H27 -47°; N4-C12-C14-O15 156°; hydrogen bond N13-H···O3 2.14 Å; hydrogen bond O15-H···N13 1.95 Å	0.00
2	C1-C2-N4-C5 15°; C2-N4-C5-N6 -112°; C2-N4-C12-N13 -83°; N4-C12-N13-H27 49°; N4-C12-C14-O15 82°; hydrogen bond N13-H···O19 2.25 Å; hydrogen bond O15-H···N13 1.98 Å	1.11
3	C1-C2-N4-C5 -3°; C2-N4-C5-N6 -111°; C2-N4-C12-N13 -158°; N4-C12-N13-H27 -142°; N4-C12-C14-O15 66°; hydrogen bond N13-H···O18 2.16 Å; hydrogen bond O15-H···N6 1.82 Å	1.63
4	C1-C2-N4-C5 -174°; C2-N4-C5-N6 118°; C2-N4-C12-N13 -72°; N4-C12-N13-H27 180°; N4-C12-C14-O15 -172°; hydrogen bond O15-H···O19 2.15 Å	3.94
5	C1-C2-N4-C5 -12°; C2-N4-C5-N6 133°; C2-N4-C12-N13 75°; N4-C12-N13-H27 -65°; N4-C12-C14-O15 -173°; hydrogen bond O15-H···O19 2.27 Å	4.63

### CO[C@]1(S(N)(=O)=O)C[C@@]1(/C=N/O)OC(C)(C)C

conformer	shape	energy above the lowest (kcal/mol)
1	C1-O2-C3-S4 87°; O2-C3-S4-N5 77°; C3-S4-N5-H21 85°; C8-C9-C10-N11 18°; C10-N11-O12-H26 179°	0.00
2	C1-O2-C3-S4 -67°; O2-C3-S4-N5 95°; C3-S4-N5-H21 54°; C8-C9-C10-N11 5°; C10-N11-O12-H26 180°; hydrogen bond N5-H···O13 2.10 Å	0.67
3	C1-O2-C3-S4 -67°; O2-C3-S4-N5 91°; C3-S4-N5-H21 -158°; C8-C9-C10-N11 153°; C10-N11-O12-H26 -179°; hydrogen bond N5-H···O13 2.20 Å	1.80
4	C1-O2-C3-S4 89°; O2-C3-S4-N5 -172°; C3-S4-N5-H21 -92°; C8-C9-C10-N11 25°; C10-N11-O12-H26 179°	3.10
5	C1-O2-C3-S4 -65°; O2-C3-S4-N5 -167°; C3-S4-N5-H21 -55°; C8-C9-C10-N11 17°; C10-N11-O12-H26 179°; hydrogen bond N5-H···O13 2.17 Å	3.85

### CO[C@]1(S(N)(=O)=O)C[C@@]1(/C=N\O)OC(C)(C)C

conformer	shape	energy above the lowest (kcal/mol)
1	C1-O2-C3-S4 86°; O2-C3-S4-N5 80°; C3-S4-N5-H21 -70°; C8-C9-C10-N11 48°; C10-N11-O12-H26 180°; hydrogen bond N5-H···O13 2.17 Å	0.00
2	C1-O2-C3-S4 85°; O2-C3-S4-N5 78°; C3-S4-N5-H21 -146°; C8-C9-C10-N11 47°; C10-N11-O12-H26 180°	1.53
3	C1-O2-C3-S4 -66°; O2-C3-S4-N5 90°; C3-S4-N5-H21 92°; C8-C9-C10-N11 -169°; C10-N11-O12-H26 -10°; hydrogen bond O12-H···O13 1.84 Å	3.21
4	C1-O2-C3-S4 -62°; O2-C3-S4-N5 90°; C3-S4-N5-H21 -155°; C8-C9-C10-N11 44°; C10-N11-O12-H26 -180°; hydrogen bond N5-H···O13 2.24 Å	3.24
5	C1-O2-C3-S4 88°; O2-C3-S4-N5 -172°; C3-S4-N5-H21 -92°; C8-C9-C10-N11 42°; C10-N11-O12-H26 180°	5.03

### CSCNC(=O)NCC=O

conformer	shape	energy above the lowest (kcal/mol)
1	C1-S2-C3-N4 -46°; S2-C3-N4-C5 -64°; C3-N4-C5-O6 -175°; N4-C5-N7-C8 166°; C5-N7-C8-C9 -72°	0.00
2	C1-S2-C3-N4 -59°; S2-C3-N4-C5 -79°; C3-N4-C5-O6 -161°; N4-C5-N7-C8 174°; C5-N7-C8-C9 -161°	0.37
3	C1-S2-C3-N4 166°; S2-C3-N4-C5 -76°; C3-N4-C5-O6 -177°; N4-C5-N7-C8 175°; C5-N7-C8-C9 -164°	1.61

### N#CC(N)(N)CC(N)=O

conformer	shape	energy above the lowest (kcal/mol)
1	C2-C3-N4-H10 -58°; C2-C3-N5-H12 176°; C2-C3-C6-C7 -180°; C3-C6-C7-N8 179°; C6-C7-N8-H16 -180°; hydrogen bond N4-H···O9 2.24 Å; hydrogen bond N5-H···O9 2.24 Å	0.00
2	C2-C3-N4-H10 -53°; C2-C3-N5-H12 -71°; C2-C3-C6-C7 58°; C3-C6-C7-N8 -131°; C6-C7-N8-H16 12°; hydrogen bond N5-H···O9 2.05 Å	0.11
3	C2-C3-N4-H10 178°; C2-C3-N5-H12 -53°; C2-C3-C6-C7 -56°; C3-C6-C7-N8 126°; C6-C7-N8-H16 -173°; hydrogen bond N5-H···O9 2.09 Å	0.50
4	C2-C3-N4-H10 -172°; C2-C3-N5-H12 -178°; C2-C3-C6-C7 -178°; C3-C6-C7-N8 171°; C6-C7-N8-H16 -178°; hydrogen bond N4-H···O9 2.24 Å; hydrogen bond N5-H···O9 2.26 Å	1.02
5	C2-C3-N4-H10 52°; C2-C3-N5-H12 -54°; C2-C3-C6-C7 49°; C3-C6-C7-N8 44°; C6-C7-N8-H16 -175°; hydrogen bond N8-H···N4 2.11 Å	1.02

17
N#CC(N)(N)CC(N)=O conformer 1, 0.00 kcal/mol
N 0.5325 -1.8314 -2.8662
C 0.3534 -1.4152 -1.8032
C 0.1243 -0.8915 -0.4361
N 1.3121 -1.2210 0.3435
N -1.1637 -1.4153 0.0039
C 0.0196 0.6338 -0.5427
C -0.2111 1.2986 0.8005
N -0.2962 2.6468 0.7503
O -0.3148 0.6811 1.8485
H 1.4654 -2.2211 0.3399
H 1.1474 -0.9295 1.2999
H -1.3092 -1.1178 0.9614
H -1.1539 -2.4268 -0.0160
H -0.8073 0.8860 -1.2061
H 0.9419 1.0223 -0.9738
H -0.4420 3.1503 1.6057
H -0.1984 3.1506 -0.1094

17
N#CC(N)(N)CC(N)=O conformer 2, 0.11 kcal/mol
N -1.2467 1.0259 -2.1975
C -0.6413 0.9880 -1.2126
C 0.1701 0.9192 0.0358
N -0.2635 2.0276 0.8706
N 1.5970 0.9440 -0.2207
C -0.1832 -0.3833 0.7660
C 0.0511 -1.6239 -0.0741
N -0.9751 -2.5059 -0.1009
O 1.1016 -1.8292 -0.6579
H -0.2136 2.8954 0.3512
H 0.3987 2.1043 1.6345
H 1.8876 0.0630 -0.6352
H 1.8342 1.6993 -0.8505
H -1.2158 -0.3111 1.0992
H 0.4645 -0.4434 1.6416
H -1.8816 -2.2601 0.2462
H -0.8840 -3.3100 -0.6957

17
N#CC(N)(N)CC(N)=O conformer 3, 0.50 kcal/mol
N 2.2773 -1.0780 -0.9377
C 1.5264 -0.2443 -0.6561
C 0.5129 0.7842 -0.2666
N 1.2481 1.8820 0.3325
N -0.2167 1.3337 -1.3803
C -0.4836 0.0991 0.6909
C -1.1266 -1.1326 0.0794
N -1.0146 -2.2755 0.7983
O -1.7233 -1.0856 -0.9820
H 0.5892 2.6075 0.5849
H 1.7569 1.5882 1.1558
H 0.4238 1.6715 -2.0853
H -0.8381 0.6355 -1.7728
H -1.2698 0.8245 0.8999
H 0.0320 -0.1423 1.6196
H -1.3300 -3.1241 0.3629
H -0.3639 -2.3438 1.5568

17
N#CC(N)(N)CC(N)=O conformer 4, 1.02 kcal/mol
N 2.0398 -2.0873 -1.8149
C 1.5117 -1.4763 -0.9884
C 0.7805 -0.6980 0.0400
N 0.2334 -1.6639 0.9904
N 1.7208 0.2150 0.6605
C -0.2746 0.1334 -0.7129
C -1.0743 1.0385 0.2045
N -1.8804 1.9171 -0.4347
O -1.0229 0.9738 1.4221
H -0.3836 -1.1643 1.6204
H -0.3056 -2.3778 0.5157
H 1.2221 0.7239 1.3816
H 2.4409 -0.3264 1.1224
H -0.9661 -0.5386 -1.2239
H 0.2227 0.7385 -1.4717
H -2.4118 2.5642 0.1184
H -1.8526 2.0283 -1.4295